**Computed reaction thermochemistry (gas phase, 298.15 K, ±3 kJ/mol)**

reaction	type	heat of reaction (kJ/mol)
CNc1ccc(Cl)cn1 + Cl (hydrogen chloride) = CNc1ccccn1 + ClCl (chlorine)	reverse of the chlorination of the aromatic ring	119
CNc1ncccc1Cl + Cl (hydrogen chloride) = CNc1ccccn1 + ClCl (chlorine)	reverse of the chlorination of the aromatic ring	126
ClCNc1ccccn1 + Cl (hydrogen chloride) = CNc1ccccn1 + ClCl (chlorine)	reverse of the chlorination of a saturated carbon	133
CNc1cc([N+](=O)[O-])ccn1 + O (water) = CNc1ccccn1 + O[N+](=O)[O-] (nitric acid)	reverse of the nitration of the aromatic ring with nitric acid	124
Nc1ccc(CO)c(Cl)n1 + Cl (hydrogen chloride) = Nc1ccc(CO)cn1 + ClCl (chlorine)	reverse of the chlorination of the aromatic ring	130
Nc1ncc(CO)cc1[N+](=O)[O-] + O (water) = Nc1ccc(CO)cn1 + O[N+](=O)[O-] (nitric acid)	reverse of the nitration of the aromatic ring with nitric acid	129
Nc1ccc(CO)c([N+](=O)[O-])n1 + O (water) = Nc1ccc(CO)cn1 + O[N+](=O)[O-] (nitric acid)	reverse of the nitration of the aromatic ring with nitric acid	124
Nc1ccc(C(O)Cl)cn1 + Cl (hydrogen chloride) = Nc1ccc(CO)cn1 + ClCl (chlorine)	reverse of the chlorination of a saturated carbon	138
N#CN1C=CNC(Br)C1 = N#CN1C=CNC=C1 + Br (hydrogen bromide)	reverse of the addition of hydrogen bromide to the C=C bond	76
N#CN1C=CNCC1Br = N#CN1C=CNC=C1 + Br (hydrogen bromide)	reverse of the addition of hydrogen bromide to the C=C bond	63
N#CN1C=CNC(Br)C1Br = N#CN1C=CNC=C1 + BrBr (bromine)	reverse of the addition of bromine to the C=C bond	127
NC(=O)N1C=CNC=C1 = N#CN1C=CNC=C1 + O (water)	reverse of the addition of water to the C≡N bond	141
CN(C)COC(=O)C(Br)CBr = C=CC(=O)OCN(C)C + BrBr (bromine)	reverse of the addition of bromine to the C=C bond	106
C=C (ethylene) + CC(=O)OCN(C)C = C=CC(=O)OCN(C)C + C (methane)	reverse of the exchange of groups with methane	-21
CN(C)COC(=O)C1CC=CCC1 = C=CC(=O)OCN(C)C + C=CC=C (1,3-butadiene)	reverse of the Diels-Alder reaction with 1,3-butadiene	163
C=CC(=O)OC(Cl)N(C)C + Cl (hydrogen chloride) = C=CC(=O)OCN(C)C + ClCl (chlorine)	reverse of the chlorination of a saturated carbon	132
CS(=O)Cc1sccc1[N+](=O)[O-] + O (water) = CS(=O)Cc1cccs1 + O[N+](=O)[O-] (nitric acid)	reverse of the nitration of the aromatic ring with nitric acid	123
CS(=O)Cc1cc(Cl)cs1 + Cl (hydrogen chloride) = CS(=O)Cc1cccs1 + ClCl (chlorine)	reverse of the chlorination of the aromatic ring	115
CS(C)=O (dimethyl sulfoxide) + Cc1cccs1 (2-methylthiophene) = CS(=O)Cc1cccs1 + C (methane)	reverse of the exchange of groups with methane	-15
CS(=O)C(Cl)c1cccs1 + Cl (hydrogen chloride) = CS(=O)Cc1cccs1 + ClCl (chlorine)	reverse of the chlorination of a saturated carbon	112
CSN1CC(C)(Cl)CC1=O + Cl (hydrogen chloride) = CSN1CC(C)CC1=O + ClCl (chlorine)	reverse of the chlorination of a saturated carbon	132
CSN1CC(C)C(Cl)C1=O + Cl (hydrogen chloride) = CSN1CC(C)CC1=O + ClCl (chlorine)	reverse of the chlorination of a saturated carbon	115
CC=NC + CCl (chloromethane) = CN=CCCl + C (methane)	reverse of the exchange of groups with methane	-9
ClCC=NCCl + Cl (hydrogen chloride) = CN=CCCl + ClCl (chlorine)	reverse of the chlorination of a saturated carbon	113
CN=CCO + Cl (hydrogen chloride) = CN=CCCl + O (water)	reverse of the exchange of chlorine for hydroxyl	-11
CNCCCl = CN=CCCl + [H][H] (hydrogen)	reverse of the hydrogenation of the C=N bond	92
O=S1CC2CCSC2C1 + O (water) = C1CC2CSCC2S1 + OO (hydrogen peroxide)	reverse of the oxidation of the sulfur atom with hydrogen peroxide	219
ClC12CSCC1CCS2 + Cl (hydrogen chloride) = C1CC2CSCC2S1 + ClCl (chlorine)	reverse of the chlorination of a saturated carbon	126
ClC12CCSC1CSC2 + Cl (hydrogen chloride) = C1CC2CSCC2S1 + ClCl (chlorine)	reverse of the chlorination of a saturated carbon	131
O=S1CCC2CSCC21 + O (water) = C1CC2CSCC2S1 + OO (hydrogen peroxide)	reverse of the oxidation of the sulfur atom with hydrogen peroxide	211
CCCC1CS1 = C=CCC1CS1 + [H][H] (hydrogen)	reverse of the hydrogenation of the C=C bond	128
BrCCCC1CS1 = C=CCC1CS1 + Br (hydrogen bromide)	reverse of the addition of hydrogen bromide to the C=C bond	73
C=C (ethylene) + CCC1CS1 = C=CCC1CS1 + C (methane)	reverse of the exchange of groups with methane	-20
C=CCC1SC1Cl + Cl (hydrogen chloride) = C=CCC1CS1 + ClCl (chlorine)	reverse of the chlorination of a saturated carbon	114
NC1CC(Cl)S(=O)C1 + O (water) = NC1CSC(Cl)C1 + OO (hydrogen peroxide)	reverse of the oxidation of the sulfur atom with hydrogen peroxide	212
NC1CSC(Cl)(Cl)C1 + Cl (hydrogen chloride) = NC1CSC(Cl)C1 + ClCl (chlorine)	reverse of the chlorination of a saturated carbon	104
NC1CSC(O)C1 + Cl (hydrogen chloride) = NC1CSC(Cl)C1 + O (water)	reverse of the exchange of chlorine for hydroxyl	0
NC1(Cl)CSC(Cl)C1 + Cl (hydrogen chloride) = NC1CSC(Cl)C1 + ClCl (chlorine)	reverse of the chlorination of a saturated carbon	141
N#CC1C=CCO1 + Br (hydrogen bromide) = N#CC1CC(Br)CO1	reverse of the loss of hydrogen bromide	-68
N#CC1OCC(Br)C1Cl + Cl (hydrogen chloride) = N#CC1CC(Br)CO1 + ClCl (chlorine)	reverse of the chlorination of a saturated carbon	110
C#N (hydrogen cyanide) + CC1CC(Br)CO1 = N#CC1CC(Br)CO1 + C (methane)	reverse of the exchange of groups with methane	-14
N#CC1CC=CO1 + Br (hydrogen bromide) = N#CC1CC(Br)CO1	reverse of the loss of hydrogen bromide	-57
C=CC1CN(F)CC(Cl)O1 + Cl (hydrogen chloride) = C=CC1CN(F)CCO1 + ClCl (chlorine)	reverse of the chlorination of a saturated carbon	128
CCC1CN(F)CCO1 = C=CC1CN(F)CCO1 + [H][H] (hydrogen)	reverse of the hydrogenation of the C=C bond	133
FN1CCOC(C(Br)CBr)C1 = C=CC1CN(F)CCO1 + BrBr (bromine)	reverse of the addition of bromine to the C=C bond	120
C=C (ethylene) + CC1CN(F)CCO1 = C=CC1CN(F)CCO1 + C (methane)	reverse of the exchange of groups with methane	-14